Bond dissociation enthalpies (computed, gas phase, 298.15 K, some bonds left out, ±1.8 kJ/mol)

**Oc1csc(O)n1**

{"bond": "C-O", "radicals_formed": "[OH] + Oc1n[c]cs1", "bond_dissociation_enthalpy_kj_per_mol": 482}
{"bond": "C-O", "radicals_formed": "Oc1cs[c]n1 + [OH]", "bond_dissociation_enthalpy_kj_per_mol": 476}
{"bond": "O-H", "radicals_formed": "[O]c1csc(O)n1 + [H]", "bond_dissociation_enthalpy_kj_per_mol": 335}
{"bond": "C-H", "radicals_formed": "Oc1[c]sc(O)n1 + [H]", "bond_dissociation_enthalpy_kj_per_mol": 492}
{"bond": "O-H", "radicals_formed": "[O]c1nc(O)cs1 + [H]", "bond_dissociation_enthalpy_kj_per_mol": 305}

**Oc1csc(S)n1**

{"bond": "C-O", "radicals_formed": "[OH] + Sc1n[c]cs1", "bond_dissociation_enthalpy_kj_per_mol": 482}
{"bond": "C-S", "radicals_formed": "Oc1cs[c]n1 + [SH]", "bond_dissociation_enthalpy_kj_per_mol": 366}
{"bond": "O-H", "radicals_formed": "[O]c1csc(S)n1 + [H]", "bond_dissociation_enthalpy_kj_per_mol": 344}
{"bond": "C-H", "radicals_formed": "Oc1[c]sc(S)n1 + [H]", "bond_dissociation_enthalpy_kj_per_mol": 494}
{"bond": "S-H", "radicals_formed": "Oc1csc([S])n1 + [H]", "bond_dissociation_enthalpy_kj_per_mol": 317}

**Oc1nc(C(F)(F)F)cs1**

{"bond": "C-O", "radicals_formed": "[OH] + FC(F)(F)c1cs[c]n1", "bond_dissociation_enthalpy_kj_per_mol": 479}
{"bond": "C-C", "radicals_formed": "Oc1n[c]cs1 + F[C](F)F", "bond_dissociation_enthalpy_kj_per_mol": 466}
{"bond": "C-F", "radicals_formed": "Oc1nc([C](F)F)cs1 + [F]", "bond_dissociation_enthalpy_kj_per_mol": 501}
{"bond": "O-H", "radicals_formed": "[O]c1nc(C(F)(F)F)cs1 + [H]", "bond_dissociation_enthalpy_kj_per_mol": 350}
{"bond": "C-H", "radicals_formed": "Oc1nc(C(F)(F)F)[c]s1 + [H]", "bond_dissociation_enthalpy_kj_per_mol": 503}

**Sc1csc(-c2ccccc2)n1**

{"bond": "C-S", "radicals_formed": "[SH] + [c]1csc(-c2ccccc2)n1", "bond_dissociation_enthalpy_kj_per_mol": 374}
{"bond": "S-H", "radicals_formed": "[S]c1csc(-c2ccccc2)n1 + [H]", "bond_dissociation_enthalpy_kj_per_mol": 333}
{"bond": "C-H", "radicals_formed": "Sc1[c]sc(-c2ccccc2)n1 + [H]", "bond_dissociation_enthalpy_kj_per_mol": 499}
{"bond": "C-H", "radicals_formed": "Sc1csc(-c2[c]cccc2)n1 + [H]", "bond_dissociation_enthalpy_kj_per_mol": 473}
{"bond": "C-H", "radicals_formed": "Sc1csc(-c2c[c]ccc2)n1 + [H]", "bond_dissociation_enthalpy_kj_per_mol": 472}
{"bond": "C-H", "radicals_formed": "Sc1csc(-c2cc[c]cc2)n1 + [H]", "bond_dissociation_enthalpy_kj_per_mol": 473}

**Sc1csc(Br)n1**

{"bond": "C-S", "radicals_formed": "[SH] + Brc1n[c]cs1", "bond_dissociation_enthalpy_kj_per_mol": 374}
{"bond": "S-H", "radicals_formed": "[S]c1csc(Br)n1 + [H]", "bond_dissociation_enthalpy_kj_per_mol": 336}
{"bond": "C-H", "radicals_formed": "Sc1[c]sc(Br)n1 + [H]", "bond_dissociation_enthalpy_kj_per_mol": 499}

**Sc1csc(C2CC2)n1**

{"bond": "C-S", "radicals_formed": "[SH] + [c]1csc(C2CC2)n1", "bond_dissociation_enthalpy_kj_per_mol": 374}
{"bond": "S-H", "radicals_formed": "[S]c1csc(C2CC2)n1 + [H]", "bond_dissociation_enthalpy_kj_per_mol": 332}
{"bond": "C-H", "radicals_formed": "Sc1[c]sc(C2CC2)n1 + [H]", "bond_dissociation_enthalpy_kj_per_mol": 500}
{"bond": "C-H", "radicals_formed": "Sc1csc([C]2CC2)n1 + [H]", "bond_dissociation_enthalpy_kj_per_mol": 409}
{"bond": "C-H", "radicals_formed": "Sc1csc(C2[CH]C2)n1 + [H]", "bond_dissociation_enthalpy_kj_per_mol": 463}

**Sc1csc(Cl)n1**

{"bond": "C-S", "radicals_formed": "[SH] + Clc1n[c]cs1", "bond_dissociation_enthalpy_kj_per_mol": 374}
{"bond": "S-H", "radicals_formed": "[S]c1csc(Cl)n1 + [H]", "bond_dissociation_enthalpy_kj_per_mol": 335}
{"bond": "C-H", "radicals_formed": "Sc1[c]sc(Cl)n1 + [H]", "bond_dissociation_enthalpy_kj_per_mol": 499}

**Sc1cscn1**

{"bond": "C-S", "radicals_formed": "[SH] + [c]1cscn1", "bond_dissociation_enthalpy_kj_per_mol": 374}
{"bond": "S-H", "radicals_formed": "[S]c1cscn1 + [H]", "bond_dissociation_enthalpy_kj_per_mol": 338}
{"bond": "C-H", "radicals_formed": "Sc1[c]scn1 + [H]", "bond_dissociation_enthalpy_kj_per_mol": 500}